Calculated conformers (gas phase, atoms numbered as in the SMILES, hydrogens last, ±0.4 kJ/mol)

CO[C@@H]1C[C@H](Cl)CC[C@@H](C[C@H](C(=O)O)c2cnccc2CO)C1

conformer,shape,energy above the lowest (kJ/mol)
1,C1-O2-C3-C4 -79°; C8-C9-C10-C11 -72°; C9-C10-C11-C12 -69°; C10-C11-C12-O13 -19°; C11-C12-O14-H39 178°,0.0
2,C1-O2-C3-C4 -77°; C8-C9-C10-C11 -178°; C9-C10-C11-C12 -88°; C10-C11-C12-O13 -21°; C11-C12-O14-H39 2°; hydrogen bond O14-H···O22 1.82 Å,4.1
3,C1-O2-C3-C4 -79°; C8-C9-C10-C11 -172°; C9-C10-C11-C12 -78°; C10-C11-C12-O13 141°; C11-C12-O14-H39 180°,8.5
4,C1-O2-C3-C4 -161°; C8-C9-C10-C11 -173°; C9-C10-C11-C12 -88°; C10-C11-C12-O13 -32°; C11-C12-O14-H39 176°,9.2
5,C1-O2-C3-C4 -160°; C8-C9-C10-C11 -55°; C9-C10-C11-C12 -65°; C10-C11-C12-O13 -13°; C11-C12-O14-H39 180°,10.2

CO[C@@H]1C[C@@](F)(Cl)O[C@@H]1NC(C)=O

conformer,shape,energy above the lowest (kJ/mol)
1,C1-O2-C3-C4 -156°; O8-C9-N10-C11 95°; C9-N10-C11-C12 -175°,0.0
2,C1-O2-C3-C4 -174°; O8-C9-N10-C11 115°; C9-N10-C11-C12 176°,0.7
3,C1-O2-C3-C4 -80°; O8-C9-N10-C11 74°; C9-N10-C11-C12 14°,2.3
4,C1-O2-C3-C4 -171°; O8-C9-N10-C11 71°; C9-N10-C11-C12 3°,4.3
5,C1-O2-C3-C4 -73°; O8-C9-N10-C11 90°; C9-N10-C11-C12 172°,5.5

CO[C@@H]1C[C@@](F)(Cl)O[C@H]1NC(C)=O

conformer,shape,energy above the lowest (kJ/mol)
1,C1-O2-C3-C4 -174°; O8-C9-N10-C11 -119°; C9-N10-C11-C12 174°,0.0
2,C1-O2-C3-C4 -78°; O8-C9-N10-C11 68°; C9-N10-C11-C12 -169°,1.7
3,C1-O2-C3-C4 -81°; O8-C9-N10-C11 -167°; C9-N10-C11-C12 170°,5.8
4,C1-O2-C3-C4 -171°; O8-C9-N10-C11 -72°; C9-N10-C11-C12 -16°,8.4

CO[C@@H]1C[C@H](F)[C@@H](F)C[C@]1(F)SC

conformer,shape,energy above the lowest (kJ/mol)
1,C1-O2-C3-C4 -153°; C9-C10-S12-C13 170°; O2 on C3 equatorial; F6 on C5 equatorial; F8 on C7 equatorial; F11 on C10 equatorial; S12 on C10 axial,0.0
2,C1-O2-C3-C4 -84°; C9-C10-S12-C13 169°; O2 on C3 equatorial; F6 on C5 equatorial; F8 on C7 equatorial; F11 on C10 equatorial; S12 on C10 axial,2.5
3,C1-O2-C3-C4 -82°; C9-C10-S12-C13 45°; O2 on C3 equatorial; F6 on C5 equatorial; F8 on C7 equatorial; F11 on C10 equatorial; S12 on C10 axial,4.4
4,C1-O2-C3-C4 -66°; C9-C10-S12-C13 69°; O2 on C3 axial; F6 on C5 axial; F8 on C7 axial; F11 on C10 axial; S12 on C10 equatorial,7.8
5,C1-O2-C3-C4 -63°; C9-C10-S12-C13 -172°; O2 on C3 axial; F6 on C5 axial; F8 on C7 axial; F11 on C10 axial; S12 on C10 equatorial,7.9